**Calculated bond strengths (isolated molecules, 298.15 K, ±2 kJ/mol)**

CC(C)C1CC(C(N)=O)CO1:

bond,radicals formed,bond dissociation enthalpy (kJ/mol)
C-C,C[CH]C (isopropyl radical) + NC(=O)C1C[CH]OC1,357.7
C-C,CC(C)C1C[CH]CO1 + N[C]=O,361.1
C-C,[CH3] (methyl radical) + C[CH]C1CC(C(N)=O)CO1,375.1
C-H,CC(C)C1C[C](C(N)=O)CO1 + [H] (hydrogen atom),387.5
C-H,CC(C)C1CC(C(N)=O)[CH]O1 + [H] (hydrogen atom),394.0
C-H,CC(C)[C]1CC(C(N)=O)CO1 + [H] (hydrogen atom),394.5
C-H,C[C](C)C1CC(C(N)=O)CO1 + [H] (hydrogen atom),410.0
C-H,CC(C)C1[CH]C(C(N)=O)CO1 + [H] (hydrogen atom),411.6
C-N,CC(C)C1CC([C]=O)CO1 + [NH2] (amino radical),420.5
C-H,[CH2]C(C)C1CC(C(N)=O)CO1 + [H] (hydrogen atom),426.7
N-H,CC(C)C1CC(C([NH])=O)CO1 + [H] (hydrogen atom),478.4

CC(C)C1CC(C2CC2)CO1:

bond,radicals formed,bond dissociation enthalpy (kJ/mol)
C-C,C[CH]C (isopropyl radical) + [CH]1CC(C2CC2)CO1,352.5
C-C,[CH3] (methyl radical) + C[CH]C1CC(C2CC2)CO1,375.1
C-H,CC(C)[C]1CC(C2CC2)CO1 + [H] (hydrogen atom),389.2
C-H,CC(C)C1CC(C2CC2)[CH]O1 + [H] (hydrogen atom),392.4
C-H,CC(C)C1C[C](C2CC2)CO1 + [H] (hydrogen atom),396.8
C-C,CC(C)C1C[CH]CO1 + [CH]1CC1,403.7
C-H,C[C](C)C1CC(C2CC2)CO1 + [H] (hydrogen atom),408.4
C-H,CC(C)C1[CH]C(C2CC2)CO1 + [H] (hydrogen atom),411.9
C-H,[CH2]C(C)C1CC(C2CC2)CO1 + [H] (hydrogen atom),426.1
C-H,CC(C)C1CC([C]2CC2)CO1 + [H] (hydrogen atom),445.8
C-H,CC(C)C1CC(C2[CH]C2)CO1 + [H] (hydrogen atom),455.3

CC(C)C1CC(CN)CO1:

bond,radicals formed,bond dissociation enthalpy (kJ/mol)
C-C,CC(C)C1C[CH]CO1 + [CH2]N,334.8
C-C,C[CH]C (isopropyl radical) + NCC1C[CH]OC1,351.7
C-N,[CH2]C1COC(C(C)C)C1 + [NH2] (amino radical),356.6
C-C,[CH3] (methyl radical) + C[CH]C1CC(CN)CO1,373.7
C-H,CC(C)C1CC([CH]N)CO1 + [H] (hydrogen atom),380.9
C-H,CC(C)[C]1CC(CN)CO1 + [H] (hydrogen atom),388.1
C-H,CC(C)C1CC(CN)[CH]O1 + [H] (hydrogen atom),388.3
C-H,CC(C)C1C[C](CN)CO1 + [H] (hydrogen atom),403.6
C-H,C[C](C)C1CC(CN)CO1 + [H] (hydrogen atom),406.8
C-H,CC(C)C1[CH]C(CN)CO1 + [H] (hydrogen atom),409.7
N-H,CC(C)C1CC(C[NH])CO1 + [H] (hydrogen atom),415.9
C-H,[CH2]C(C)C1CC(CN)CO1 + [H] (hydrogen atom),425.7

CC(C)C1CC(CO)CO1:

bond,radicals formed,bond dissociation enthalpy (kJ/mol)
C-C,C[CH]C (isopropyl radical) + OCC1C[CH]OC1,357.3
C-C,CC(C)C1C[CH]CO1 + [CH2]O,359.1
C-C,[CH3] (methyl radical) + C[CH]C1CC(CO)CO1,375.4
C-H,CC(C)C1CC([CH]O)CO1 + [H] (hydrogen atom),393.5
C-H,CC(C)C1CC(CO)[CH]O1 + [H] (hydrogen atom),393.7
C-H,CC(C)[C]1CC(CO)CO1 + [H] (hydrogen atom),394.3
C-O,[CH2]C1COC(C(C)C)C1 + [OH] (hydroxyl radical),398.7
C-H,C[C](C)C1CC(CO)CO1 + [H] (hydrogen atom),410.4
C-H,CC(C)C1C[C](CO)CO1 + [H] (hydrogen atom),412.3
C-H,CC(C)C1[CH]C(CO)CO1 + [H] (hydrogen atom),414.9
C-H,[CH2]C(C)C1CC(CO)CO1 + [H] (hydrogen atom),426.6
O-H,CC(C)C1CC(C[O])CO1 + [H] (hydrogen atom),444.4

CC(C)C1CC(F)CO1:

bond,radicals formed,bond dissociation enthalpy (kJ/mol)
C-C,C[CH]C (isopropyl radical) + FC1C[CH]OC1,357.4
C-C,[CH3] (methyl radical) + C[CH]C1CC(F)CO1,374.7
C-H,CC(C)C1CC(F)[CH]O1 + [H] (hydrogen atom),385.2
C-H,CC(C)[C]1CC(F)CO1 + [H] (hydrogen atom),393.9
C-H,C[C](C)C1CC(F)CO1 + [H] (hydrogen atom),409.2
C-H,CC(C)C1[CH]C(F)CO1 + [H] (hydrogen atom),417.7
C-H,CC(C)C1C[C](F)CO1 + [H] (hydrogen atom),421.5
C-H,[CH2]C(C)C1CC(F)CO1 + [H] (hydrogen atom),426.9
C-F,CC(C)C1C[CH]CO1 + [F] (fluorine atom),472.6

CC(C)C1CC(O)CO1:

bond,radicals formed,bond dissociation enthalpy (kJ/mol)
C-C,C[CH]C (isopropyl radical) + OC1C[CH]OC1,351.2
C-C,[CH3] (methyl radical) + C[CH]C1CC(O)CO1,372.8
C-H,CC(C)C1CC(O)[CH]O1 + [H] (hydrogen atom),386.4
C-H,CC(C)[C]1CC(O)CO1 + [H] (hydrogen atom),388.8
C-O,CC(C)C1C[CH]CO1 + [OH] (hydroxyl radical),393.1
C-H,CC(C)C1C[C](O)CO1 + [H] (hydrogen atom),401.4
C-H,C[C](C)C1CC(O)CO1 + [H] (hydrogen atom),408.2
C-H,CC(C)C1[CH]C(O)CO1 + [H] (hydrogen atom),412.1
C-H,[CH2]C(C)C1CC(O)CO1 + [H] (hydrogen atom),427.1
O-H,CC(C)C1CC([O])CO1 + [H] (hydrogen atom),441.0